## Calculated vibrations of O=C1[C@@H](B(O)O)CC[C@H]1[C@@H]1CO1, C7H11BO4 (gas phase, harmonic)

Harmonic vibrations (cm^-1): 35, 66, 90, 144, 168, 191, 236, 290, 350, 354, 383, 469, 525, 550, 603, 611, 647, 672, 760, 779, 828, 858, 881, 917, 922, 971, 982, 1008, 1033, 1080, 1092, 1102, 1126, 1146, 1163, 1170, 1188, 1205, 1226, 1266, 1286, 1302, 1330, 1347, 1359, 1394, 1436, 1448, 1504, 1515, 1537, 1762, 2985, 3056, 3062, 3071, 3114, 3120, 3126, 3141, 3214, 3690, 3846
Zero-point energy: 488.8 kJ/mol
Entropy at 298.15 K (vibrations below 60 cm^-1 counted as 60): 436.8 J/(mol K)
Rotational constants (GHz): 1.626, 0.606, 0.554